A distorted molecule, calculated positions (Å) and forces (eV/Å, ±0.009). Atoms in the order of the SMILES, hydrogens last

CN(C)C[C@](N)(O)Br

Energy above the relaxed shape: 8.115 eV

atom	x (Å)	y (Å)	z (Å)	Fx (eV/Å)	Fy (eV/Å)	Fz (eV/Å)
C1	0.105	0.891	1.741	-9.462	20.554	16.459
N2	0.215	0.088	0.945	0.996	-16.759	-10.409
C3	1.116	-0.782	1.581	6.094	-3.288	-8.723
C4	0.343	0.399	-0.373	-0.008	-1.869	-3.713
C5	-0.654	-0.285	-1.335	-5.327	-0.850	0.645
N6	-1.001	0.447	-2.511	6.094	-0.169	0.821
O7	-2.145	-0.522	-0.736	3.583	0.957	-3.129
Br8	-0.059	-2.292	-1.713	-0.101	1.244	0.169
H9	-0.904	1.743	1.498	1.796	-2.061	0.619
H10	-0.050	0.823	2.882	-0.624	-1.805	-1.485
H11	0.721	1.668	1.919	3.895	2.933	-0.632
H12	2.265	-0.252	1.323	-2.717	-1.704	1.896
H13	1.162	-1.745	0.807	0.468	2.032	1.353
H14	0.897	-1.396	2.352	-0.925	-0.309	3.469
H15	0.268	1.412	-0.577	-0.544	2.126	0.045
H16	1.267	0.110	-0.850	0.964	-0.186	0.403
H17	-0.125	0.158	-3.058	-1.258	1.483	0.027
H18	-1.639	-0.094	-2.959	-2.947	-1.769	-1.518
H19	-1.751	-0.581	0.087	0.024	-0.558	3.706